**Calculated enthalpies of homolysis of N#CCNS(=O)(=O)c1cccc(CO)c1 (isolated molecules, 298.15 K, ±0.6 kcal/mol)**

| bond | radicals formed | enthalpy of homolysis (kcal/mol) |
| --- | --- | --- |
| C-H | N#CCNS(=O)(=O)c1[c]ccc(CO)c1 + hydrogen atom ([H]) | 115.4 |
| C-H | N#CCNS(=O)(=O)c1c[c]cc(CO)c1 + hydrogen atom ([H]) | 114.0 |
| C-C | [C]#N + [CH2]NS(=O)(=O)c1cccc(CO)c1 | 113.9 |
| C-H | N#CCNS(=O)(=O)c1cc[c]c(CO)c1 + hydrogen atom ([H]) | 113.1 |
| C-H | N#CCNS(=O)(=O)c1[c]c(CO)ccc1 + hydrogen atom ([H]) | 113.1 |
| O-H | N#CCNS(=O)(=O)c1cccc(C[O])c1 + hydrogen atom ([H]) | 106.8 |
| N-H | N#CC[N]S(=O)(=O)c1cccc(CO)c1 + hydrogen atom ([H]) | 104.6 |
| C-C | N#CCNS(=O)(=O)c1c[c]ccc1 + [CH2]O | 101.5 |
| C-H | N#C[CH]NS(=O)(=O)c1cccc(CO)c1 + hydrogen atom ([H]) | 88.6 |
| C-S | N#CCN[S](=O)=O + OCc1c[c]ccc1 | 88.4 |
| C-H | N#CCNS(=O)(=O)c1cccc([CH]O)c1 + hydrogen atom ([H]) | 84.3 |
| C-O | [CH2]c1cccc(S(=O)(=O)NCC#N)c1 + hydroxyl radical ([OH]) | 83.0 |
| C-N | [CH2]C#N + [NH]S(=O)(=O)c1cccc(CO)c1 | 80.2 |
| N-S | N#CC[NH] + O=[S](=O)c1cccc(CO)c1 | 75.6 |